# Proton affinities, computed (isolated molecules, 298.15 K, ±0.5 kcal/mol)

## CCN1CCC(OC)C1

{"ion_formed": "CC[NH+]1CCC(OC)C1", "atom": "N", "proton_affinity_kcal_per_mol": 236.1}

## CS(=O)(=O)C1CC(=O)N(CN)C1

{"ion_formed": "CS(=O)(=O)C1CC(=O)N(C[NH3+])C1", "atom": "N", "proton_affinity_kcal_per_mol": 227.8}
{"ion_formed": "CS(=O)(=O)C1CC(=[OH+])N(CN)C1", "atom": "O", "proton_affinity_kcal_per_mol": 222.0}

## CC(=O)OCN(C)C(=O)CC(=O)O

{"ion_formed": "CC(=O)OCN(C)C(=[OH+])CC(=O)O", "atom": "O", "proton_affinity_kcal_per_mol": 221.7}